Geometry (computed, isolated molecules, Å, at the energy minimum)

20
C8H10O2
C 0.768 1.263 -0.173
C -1.366 0.370 0.727
H 1.533 0.338 -1.894
H -0.371 1.372 3.073
H 1.417 -3.100 -2.330
H 1.159 1.975 2.429
C 0.373 1.233 2.288
H 1.592 1.965 -0.128
H -2.213 -1.259 -0.279
C -1.403 -0.543 -0.242
C 0.221 -2.054 -1.352
H -0.817 -0.510 -2.294
C -0.268 1.374 0.903
C 0.743 0.364 -1.156
O -0.048 -2.954 -0.605
H -2.160 0.388 1.464
H 0.810 0.242 2.401
O 1.095 -2.191 -2.373
C -0.358 -0.652 -1.308
H -0.706 2.378 0.850
SMILES: C[C@@H]1C=C[C@H](C(=O)O)C=C1

28
C9H14N4O
C 0.829 -0.134 1.336
C -0.905 -1.806 -2.569
C -0.550 2.308 -0.438
H 0.719 2.531 1.304
H -1.074 3.223 -0.149
C 0.444 -2.194 -0.934
H -0.851 -0.577 2.591
C 0.796 2.201 0.266
H 1.205 0.320 2.256
H 1.827 -3.174 0.297
C 1.356 0.785 0.217
H 2.437 0.815 0.358
N -0.330 -2.957 -2.821
H 1.198 0.359 -0.773
H 1.480 2.896 -0.223
H -0.768 -0.403 -0.989
H -1.319 1.755 1.793
N 1.485 -1.438 1.252
H -1.048 -1.170 0.971
N -0.459 -1.281 -1.403
H -2.601 0.635 1.341
C 1.280 -2.235 0.278
C -1.550 0.877 1.187
O -1.392 1.183 -0.199
H -1.637 -1.324 -3.192
H -0.407 2.325 -1.518
C -0.688 -0.316 1.544
N 0.523 -3.205 -1.781
SMILES: C(=N/[C@H]1CCCOCC1)/c1nnc[nH]1